Acidities, calculated (gas phase, 298.15 K, ±0.02 eV)

COC=NC(C)=O

| ion formed | atom | deprotonation enthalpy (eV) |
| --- | --- | --- |
| [CH2-]C(=O)N=COC | C | 15.807 |

CSC=NC(C)=O

| ion formed | atom | deprotonation enthalpy (eV) |
| --- | --- | --- |
| [CH2-]C(=O)N=CSC | C | 15.655 |

O=C(CO)N=CBr

| ion formed | atom | deprotonation enthalpy (eV) |
| --- | --- | --- |
| O=C([CH-]O)N=CBr | C | 15.000 |
| O=C(C[O-])N=CBr | O | 15.396 |

O=C(CO)N=CCCl

| ion formed | atom | deprotonation enthalpy (eV) |
| --- | --- | --- |
| O=C([CH-]O)N=CCCl | C | 15.058 |

O=C(O)CC(=O)N=CF

| ion formed | atom | deprotonation enthalpy (eV) |
| --- | --- | --- |
| O=C(O)[CH-]C(=O)N=CF | C | 14.060 |
| O=C([O-])CC(=O)N=CF | O | 14.201 |

C#CCCC(=O)N=[N+]=[N-]

| ion formed | atom | deprotonation enthalpy (eV) |
| --- | --- | --- |
| C#CC[CH-]C(=O)N=[N+]=[N-] | C | 15.280 |
| [C-]#CCCC(=O)N=[N+]=[N-] | C | 16.247 |